## Acidities (calculated, isolated molecules, 298.15 K, machine-learned potential, ±2 kJ/mol)

### CC(=O)CN=CC[N+](=O)[O-]

ion formed: atom; deprotonation enthalpy (kJ/mol)
CC(=O)CN=C[CH-][N+](=O)[O-]: C; 1375
CC(=O)[CH-]N=CC[N+](=O)[O-]: C; 1417
[CH2-]C(=O)CN=CC[N+](=O)[O-]: C; 1474

### CC(=O)NCC=NCBr

CC(=O)[N-]CC=NCBr: N; 1467
[CH2-]C(=O)NCC=NCBr: C; 1543